Deprotonation enthalpies, calculated (isolated molecules, 298.15 K, ±0.5 kcal/mol):

**CC(=O)C1CN(Cc2ccccc2)CCO1**

{"ion_formed": "[CH2-]C(=O)C1CN(Cc2ccccc2)CCO1", "atom": "C", "deprotonation_enthalpy_kcal_per_mol": 363.3}
{"ion_formed": "CC(=O)[C-]1CN(Cc2ccccc2)CCO1", "atom": "C", "deprotonation_enthalpy_kcal_per_mol": 364.6}

**COP(=O)(CC(=O)NCNC(C)=O)OC**

{"ion_formed": "COP(=O)([CH-]C(=O)NCNC(C)=O)OC", "atom": "C", "deprotonation_enthalpy_kcal_per_mol": 342.8}
{"ion_formed": "COP(=O)(CC(=O)NC[N-]C(C)=O)OC", "atom": "N", "deprotonation_enthalpy_kcal_per_mol": 344.6}
{"ion_formed": "COP(=O)(CC(=O)[N-]CNC(C)=O)OC", "atom": "N", "deprotonation_enthalpy_kcal_per_mol": 346.0}
{"ion_formed": "[CH2-]C(=O)NCNC(=O)CP(=O)(OC)OC", "atom": "C", "deprotonation_enthalpy_kcal_per_mol": 362.6}

**O=[N+]([O-])C=CC[N+](=O)[O-]**

{"ion_formed": "O=[N+]([O-])C=C[CH-][N+](=O)[O-]", "atom": "C", "deprotonation_enthalpy_kcal_per_mol": 317.3}

**CC(=O)Nc1nnsn1**

{"ion_formed": "CC(=O)[N-]c1nnsn1", "atom": "N", "deprotonation_enthalpy_kcal_per_mol": 339.4}
{"ion_formed": "[CH2-]C(=O)Nc1nnsn1", "atom": "C", "deprotonation_enthalpy_kcal_per_mol": 358.6}